Electron affinities of radicals, calculated (isolated molecules, 298.15 K, ±1.9 kJ/mol)

radical: anion, electron affinity (kJ/mol)
N#C[C](N)CC(F)F: N#C[C-](N)CC(F)F, 128.1
N#CC([NH])CC(F)F: N#CC([NH-])CC(F)F, 203.7